Bond strengths of CC(=O)n1cccn1, calculated (gas phase, 298.15 K, machine-learned potential, ±0.5 kcal/mol):

bond,radicals formed,bond dissociation enthalpy (kcal/mol)
C-C,methyl radical ([CH3]) + O=[C]n1cccn1,94.3
C-N,acetyl radical (C[C]=O) + C1=C[N]N=C1,99.1
C-H,[CH2]C(=O)n1cccn1 + hydrogen atom ([H]),97.5
C-H,CC(=O)n1[c]ccn1 + hydrogen atom ([H]),121.5
C-H,CC(=O)n1c[c]cn1 + hydrogen atom ([H]),120.6
C-H,CC(=O)n1cc[c]n1 + hydrogen atom ([H]),117.0